**Geometry, calculated (gas phase, Å, at the energy minimum)**

**CC(=O)N[C@@H]1C(=O)N[C@@H]1C(C)=O, C7H10N2O3**

22
CC(=O)N[C@@H]1C(=O)N[C@@H]1C(C)=O C7H10N2O3
H -1.5055 -0.6415 -0.9178
C 1.3041 -0.9683 0.5695
C 0.7397 1.0970 1.9592
H -0.0563 1.5003 2.5774
N -0.6425 -0.1255 -0.9245
H -2.7427 1.1047 -1.7888
C -0.6358 1.1901 -1.2827
O -0.2878 -1.0333 2.3282
H -2.3031 2.2628 -0.5282
H 1.2658 -0.5798 -1.6157
N 1.1849 -2.4166 0.4379
C 0.3615 -2.3749 -0.6549
H 1.6891 1.2023 2.4877
C -1.9885 1.8221 -1.4734
H -1.9001 2.6160 -2.2079
C 0.4970 -0.3606 1.6990
O -0.3149 -3.1876 -1.2213
H 0.8271 1.6476 1.0223
H 1.1920 -3.1081 1.1704
H 2.3279 -0.5961 0.5719
O 0.4092 1.8085 -1.3880
C 0.5790 -0.8591 -0.8203

Rotational constants (GHz): 1.193, 0.814, 0.594

**O=C(O)CC(=O)CC(=O)c1ccc(Cl)cc1, C11H9ClO4**

25
O=C(O)CC(=O)CC(=O)c1ccc(Cl)cc1 C11H9ClO4
C 0.5744 1.3037 -0.1815
C -0.7685 1.6450 0.4382
C 0.9272 -2.4922 -0.7234
H -2.8258 2.0296 -0.0156
H 0.8053 2.0264 -0.9599
O -0.9714 1.5373 1.6242
H -2.4635 4.8173 -2.0080
C 1.2144 -3.6544 -0.0284
C 0.9427 -1.2367 1.3386
O -0.6283 4.1234 -0.8484
H -1.8832 1.4137 -1.3851
H 0.8118 -0.3111 1.8808
C 0.4739 -0.0620 -0.8460
C 0.7976 -1.2750 -0.0490
H 1.3275 -4.5984 -0.5401
C -1.6263 3.4751 -1.0212
H 1.3197 -2.3845 3.1212
Cl 1.7138 -5.0417 2.2290
O 0.1014 -0.1450 -2.0000
C -1.8618 2.0760 -0.5162
C 1.2166 -2.4003 2.0469
H 1.3316 1.3299 0.5959
O -2.6873 3.9260 -1.7106
H 0.8014 -2.5070 -1.7964
C 1.3568 -3.5953 1.3551

Rotational constants (GHz): 1.519, 0.176, 0.165